# Reaction enthalpies from bond strengths (calculated, gas phase, 298.15 K, bond dissociation enthalpies in kJ/mol, from a machine-learned potential, ±3 kJ/mol)

C=C(C)CC(=O)ON=COC(F)(F)F + CCl (chloromethane) → CC(=O)ON=COC(F)(F)F + C=C(C)CCl; broken C-C in C=C(C)CC(=O)ON=COC(F)(F)F 331, C-Cl in CCl (chloromethane) 350; formed C-C in CC(=O)ON=COC(F)(F)F 392, C-Cl in C=C(C)CCl 298; ΔH 681 - 690 = -9 kJ/mol